Electron affinities of radicals, computed (isolated molecules, 298.15 K, from a machine-learned potential, ±0.5 kcal/mol)

radical: anion; electron affinity (kcal/mol)
- [C]#Cc1cc[nH]n1: [C-]#Cc1cc[nH]n1; 70.2
- O=C([N]CC1CC1)NC[N+](=O)[O-]: O=C([N-]CC1CC1)NC[N+](=O)[O-]; 71.1
- C#CC1=N[N]C=C1: C#Cc1cc[n-]n1; 72.8
- O=C([N]C[N+](=O)[O-])NCC1CC1: O=C([N-]C[N+](=O)[O-])NCC1CC1; 76.8
- CC(C)C([N]C(=O)c1ccccc1)C(F)(F)F: CC(C)C([N-]C(=O)c1ccccc1)C(F)(F)F; 79.2